# Computed bonds broken and formed (gas phase, 298.15 K, bond dissociation enthalpies in kJ/mol, machine-learned potential, ±3 kJ/mol)

Cc1ccc2cccc(C(C)(C)C)c2c1 + Cl -> Cc1ccc2cccc(C(C)(C)Cl)c2c1 + C; broken C-C in Cc1ccc2cccc(C(C)(C)C)c2c1 310.4, Cl-H in Cl 431.1; formed C-Cl in Cc1ccc2cccc(C(C)(C)Cl)c2c1 304.1, C-H in C 438.0; ΔH 741.5 - 742.1 = -0.6 kJ/mol